# Calculated bond dissociation enthalpies (isolated molecules, 298.15 K, ±0.5 kcal/mol)

## NC(CBr)CCO

bond: radicals formed; bond dissociation enthalpy (kcal/mol)
- C-Br: [CH2]C(N)CCO + [Br]; 71.5
- C-C: N[CH]CBr + [CH2]CO; 79.2
- C-H: N[C](CBr)CCO + [H]; 83.3
- C-N: [NH2] + OCC[CH]CBr; 84.4
- C-C: N[CH]CCO + [CH2]Br; 84.7
- C-C: [CH2]C(N)CBr + [CH2]O; 88.9
- C-H: NC(CBr)C[CH]O + [H]; 91.9
- C-O: [CH2]CC(N)CBr + [OH]; 95.7
- C-H: NC([CH]Br)CCO + [H]; 98.6
- C-H: NC([CH]CO)CBr + [H]; 102.3
- N-H: [NH]C(CBr)CCO + [H]; 102.8
- O-H: NC(CBr)CC[O] + [H]; 105.8

## NC(CBr)c1ccccc1

- C-C: N[CH]c1ccccc1 + [CH2]Br; 72.9
- C-Br: [CH2]C(N)c1ccccc1 + [Br]; 73.1
- C-N: [NH2] + BrC[CH]c1ccccc1; 74.7
- C-H: N[C](CBr)c1ccccc1 + [H]; 79.4
- C-C: N[CH]CBr + [c]1ccccc1; 90.8
- C-H: NC([CH]Br)c1ccccc1 + [H]; 100.6
- N-H: [NH]C(CBr)c1ccccc1 + [H]; 102.2
- C-H: NC(CBr)c1[c]cccc1 + [H]; 112.7
- C-H: NC(CBr)c1c[c]ccc1 + [H]; 112.7
- C-H: NC(CBr)c1cc[c]cc1 + [H]; 112.9

## NC(CC(=O)O)C(=O)O

- C-C: N[CH]C(=O)O + [CH2]C(=O)O; 67.5
- C-H: N[C](CC(=O)O)C(=O)O + [H]; 79.1
- C-N: [NH2] + O=C(O)[CH]CC(=O)O; 81.8
- C-C: N[CH]CC(=O)O + O=[C]O; 85.1
- C-C: [CH2]C(N)C(=O)O + O=[C]O; 94.5
- C-H: NC([CH]C(=O)O)C(=O)O + [H]; 96.1
- N-H: [NH]C(CC(=O)O)C(=O)O + [H]; 103.1
- C-O: NC([C]=O)CC(=O)O + [OH]; 109.0
- O-H: NC(CC(=O)O)C([O])=O + [H]; 109.4
- C-O: NC(C[C]=O)C(=O)O + [OH]; 110.4
- O-H: NC(CC([O])=O)C(=O)O + [H]; 111.5

## NC(CC(=O)O)C(F)(F)F

- C-C: N[CH]C(F)(F)F + [CH2]C(=O)O; 79.4
- C-N: [NH2] + O=C(O)C[CH]C(F)(F)F; 88.7
- C-H: N[C](CC(=O)O)C(F)(F)F + [H]; 90.9
- C-C: N[CH]CC(=O)O + F[C](F)F; 92.4
- C-C: [CH2]C(N)C(F)(F)F + O=[C]O; 93.1
- C-H: NC([CH]C(=O)O)C(F)(F)F + [H]; 96.7
- N-H: [NH]C(CC(=O)O)C(F)(F)F + [H]; 102.8
- C-O: NC(C[C]=O)C(F)(F)F + [OH]; 110.6
- O-H: NC(CC([O])=O)C(F)(F)F + [H]; 110.6
- C-F: NC(CC(=O)O)[C](F)F + [F]; 127.6

## NC(CC=O)CC(=O)O

- C-C: N[CH]CC(=O)O + [CH2]C=O; 77.1
- C-C: N[CH]CC=O + [CH2]C(=O)O; 80.3
- C-C: [CH2]C(N)CC(=O)O + [CH]=O; 85.2
- C-N: [NH2] + O=CC[CH]CC(=O)O; 88.5
- C-H: NC(C[C]=O)CC(=O)O + [H]; 90.2
- C-H: N[C](CC=O)CC(=O)O + [H]; 92.3
- C-H: NC([CH]C=O)CC(=O)O + [H]; 92.8
- C-C: [CH2]C(N)CC=O + O=[C]O; 94.5
- C-H: NC([CH]C(=O)O)CC=O + [H]; 96.9
- N-H: [NH]C(CC=O)CC(=O)O + [H]; 102.5
- O-H: NC(CC=O)CC([O])=O + [H]; 111.0
- C-O: NC(C[C]=O)CC=O + [OH]; 111.2

## NC(CC=O)c1ccccc1

- C-C: N[CH]c1ccccc1 + [CH2]C=O; 65.9
- C-N: [NH2] + O=CC[CH]c1ccccc1; 76.3
- C-H: N[C](CC=O)c1ccccc1 + [H]; 82.5
- C-C: [CH2]C(N)c1ccccc1 + [CH]=O; 85.6
- C-H: NC(C[C]=O)c1ccccc1 + [H]; 89.5
- C-H: NC([CH]C=O)c1ccccc1 + [H]; 93.8
- C-C: N[CH]CC=O + [c]1ccccc1; 95.8
- N-H: [NH]C(CC=O)c1ccccc1 + [H]; 102.0
- C-H: NC(CC=O)c1[c]cccc1 + [H]; 112.5
- C-H: NC(CC=O)c1c[c]ccc1 + [H]; 112.6
- C-H: NC(CC=O)c1cc[c]cc1 + [H]; 112.8

## NC(CCC(=O)O)c1ccc(C(F)(F)F)cc1

- C-C: N[CH]c1ccc(C(F)(F)F)cc1 + [CH2]CC(=O)O; 71.5
- C-N: [NH2] + O=C(O)CC[CH]c1ccc(C(F)(F)F)cc1; 75.7
- C-H: N[C](CCC(=O)O)c1ccc(C(F)(F)F)cc1 + [H]; 79.8
- C-C: [CH2]C(N)c1ccc(C(F)(F)F)cc1 + [CH2]C(=O)O; 87.8
- C-C: [CH2]CC(N)c1ccc(C(F)(F)F)cc1 + O=[C]O; 93.5
- C-H: NC(C[CH]C(=O)O)c1ccc(C(F)(F)F)cc1 + [H]; 94.2
- C-C: N[CH]CCC(=O)O + FC(F)(F)c1cc[c]cc1; 96.5
- C-H: NC([CH]CC(=O)O)c1ccc(C(F)(F)F)cc1 + [H]; 100.3
- N-H: [NH]C(CCC(=O)O)c1ccc(C(F)(F)F)cc1 + [H]; 101.6
- O-H: NC(CCC([O])=O)c1ccc(C(F)(F)F)cc1 + [H]; 109.7
- C-O: NC(CC[C]=O)c1ccc(C(F)(F)F)cc1 + [OH]; 110.0
- C-C: NC(CCC(=O)O)c1cc[c]cc1 + F[C](F)F; 111.0
- C-H: NC(CCC(=O)O)c1[c]cc(C(F)(F)F)cc1 + [H]; 113.0
- C-H: NC(CCC(=O)O)c1c[c]c(C(F)(F)F)cc1 + [H]; 113.9
- C-F: NC(CCC(=O)O)c1ccc([C](F)F)cc1 + [F]; 119.6

## NC(CCCO)C1CCC1

- C-C: N[CH]CCCO + [CH]1CCC1; 83.4
- C-C: N[CH]C1CCC1 + [CH2]CCO; 83.5
- C-C: [CH2]CC(N)C1CCC1 + [CH2]O; 86.8
- C-N: [NH2] + OCCC[CH]C1CCC1; 87.0
- C-C: [CH2]C(N)C1CCC1 + [CH2]CO; 90.5
- C-H: N[C](CCCO)C1CCC1 + [H]; 90.9
- C-O: [CH2]CCC(N)C1CCC1 + [OH]; 94.9
- C-H: NC(CC[CH]O)C1CCC1 + [H]; 95.9
- C-H: NC([CH]CCO)C1CCC1 + [H]; 96.7
- C-H: NC(C[CH]CO)C1CCC1 + [H]; 96.8
- C-H: NC(CCCO)[C]1CCC1 + [H]; 96.9
- N-H: [NH]C(CCCO)C1CCC1 + [H]; 99.0
- C-H: NC(CCCO)C1C[CH]C1 + [H]; 99.8
- C-H: NC(CCCO)C1[CH]CC1 + [H]; 99.9
- O-H: NC(CCC[O])C1CCC1 + [H]; 105.4